Calculated effects of one substituent (isolated molecules, 298.15 K, ±3 kJ/mol):

Bond dissociation enthalpy:

substituent,molecule,product,bond dissociation enthalpy (kJ/mol)
H,CN(C)c1ccc[nH]1,CN(C)c1c[c]c[nH]1 + [H],497.2
2-thienyl,CN(C)c1ccc(-c2cccs2)[nH]1,CN(C)c1c[c]c(-c2cccs2)[nH]1 + [H],497.9
methoxycarbonyl,COC(=O)c1ccc(N(C)C)[nH]1,COC(=O)c1[c]cc(N(C)C)[nH]1 + [H],501.2
cyano,CN(C)c1ccc(C#N)[nH]1,CN(C)c1c[c]c(C#N)[nH]1 + [H],502.5
fluoro,CN(C)c1ccc(F)[nH]1,CN(C)c1c[c]c(F)[nH]1 + [H],504.9

substituent,molecule,product,bond dissociation enthalpy (kJ/mol)
dimethylamino,CC(=O)OC(NC(=O)c1ccccc1)N(C)C,CC(=O)OC([N]C(=O)c1ccccc1)N(C)C + [H],443.5
tert-butyl,CC(=O)OC(NC(=O)c1ccccc1)C(C)(C)C,CC(=O)OC([N]C(=O)c1ccccc1)C(C)(C)C + [H],444.5
formyl,CC(=O)OC(C=O)NC(=O)c1ccccc1,CC(=O)OC(C=O)[N]C(=O)c1ccccc1 + [H],455.4
H,CC(=O)OCNC(=O)c1ccccc1,CC(=O)OC[N]C(=O)c1ccccc1 + [H],456.0
ethynyl,C#CC(NC(=O)c1ccccc1)OC(C)=O,C#CC([N]C(=O)c1ccccc1)OC(C)=O + [H],461.0

Imine formation with methylamine with CN:

substituent,molecule,product,reaction enthalpy (kJ/mol)
methylsulfonyl,CCCC(=O)CS(C)(=O)=O,CCCC(CS(C)(=O)=O)=NC + O,-4.3
mercapto,CCCC(=O)CS,CCCC(CS)=NC + O,0.1
vinyl,C=CCC(=O)CCC,C=CCC(CCC)=NC + O,0.3
methylthio,CCCC(=O)CSC,CCCC(CSC)=NC + O,3.0
ethyl,CCCC(=O)CCC,CCCC(CCC)=NC + O,7.0